## Computed vibrations (isolated molecules, harmonic)

### SC[C@@H]1CCC[C@H]2N[C@H]12, C7H13NS

Harmonic vibrations (cm^-1): 82, 123, 189, 208, 279, 304, 315, 384, 418, 500, 516, 567, 726, 761, 778, 804, 845, 849, 898, 922, 950, 1000, 1011, 1042, 1048, 1060, 1130, 1146, 1158, 1193, 1209, 1219, 1242, 1258, 1278, 1314, 1318, 1333, 1345, 1359, 1399, 1414, 1475, 1480, 1490, 1496, 1507, 2695, 3027, 3041, 3053, 3054, 3059, 3083, 3088, 3103, 3109, 3111, 3144, 3500
Zero-point energy: 5.233 eV
Entropy at 298.15 K (vibrations below 60 cm^-1 counted as 60): 385.7 J/(mol K)
Rotational constants (GHz): 2.714, 0.920, 0.748

### CC(C)(Cl)[C@@]1([N+](=O)[O-])CC[C@@H](OC(=O)[C@@H]2[C@H](CN)C[C@@H]2F)O1, C13H20ClFN2O5

Harmonic vibrations (cm^-1): 29, 32, 44, 56, 62, 81, 92, 119, 126, 139, 158, 182, 198, 211, 233, 240, 255, 266, 291, 304, 318, 324, 332, 359, 367, 393, 398, 420, 430, 466, 478, 532, 550, 564, 600, 637, 641, 732, 741, 754, 782, 803, 834, 862, 868, 880, 895, 916, 938, 942, 947, 963, 981, 998, 1015, 1036, 1043, 1065, 1096, 1105, 1111, 1124, 1130, 1141, 1165, 1168, 1171, 1196, 1199, 1220, 1233, 1235, 1256, 1259, 1278, 1284, 1306, 1339, 1344, 1352, 1367, 1379, 1387, 1394, 1396, 1414, 1416, 1426, 1432, 1485, 1491, 1492, 1495, 1505, 1507, 1510, 1514, 1613, 1665, 1792, 3036, 3050, 3060, 3061, 3074, 3077, 3082, 3085, 3098, 3125, 3130, 3142, 3143, 3150, 3155, 3157, 3158, 3169, 3492, 3579
Zero-point energy: 9.258 eV
Entropy at 298.15 K (vibrations below 60 cm^-1 counted as 60): 644.1 J/(mol K)
Rotational constants (GHz): 0.524, 0.154, 0.141